**Computed bond dissociation enthalpy by substituent (isolated molecules, 298.15 K, machine-learned potential, ±0.02 eV)**

| substituent | molecule | product | bond dissociation enthalpy (eV) |
| --- | --- | --- | --- |
| bromo | Brc1ccc2cc(Br)oc2c1 | Brc1[c]c2oc(Br)cc2cc1 + [H] | 5.057 |
| chloro | Clc1cc2ccc(Br)cc2o1 | Clc1cc2ccc(Br)[c]c2o1 + [H] | 5.056 |
| acetamido | CC(=O)Nc1cc2ccc(Br)cc2o1 | CC(=O)Nc1cc2ccc(Br)[c]c2o1 + [H] | 5.036 |
| hydroxymethyl | OCc1cc2ccc(Br)cc2o1 | OCc1cc2ccc(Br)[c]c2o1 + [H] | 5.041 |
| ethynyl | C#Cc1cc2ccc(Br)cc2o1 | C#Cc1cc2ccc(Br)[c]c2o1 + [H] | 5.052 |
| methylsulfonyl | CS(=O)(=O)c1cc2ccc(Br)cc2o1 | CS(=O)(=O)c1cc2ccc(Br)[c]c2o1 + [H] | 5.063 |
| nitro | O=[N+]([O-])c1cc2ccc(Br)cc2o1 | O=[N+]([O-])c1cc2ccc(Br)[c]c2o1 + [H] | 5.077 |
| aminomethyl | NCc1cc2ccc(Br)cc2o1 | NCc1cc2ccc(Br)[c]c2o1 + [H] | 5.038 |
| carboxy | O=C(O)c1cc2ccc(Br)cc2o1 | O=C(O)c1cc2ccc(Br)[c]c2o1 + [H] | 5.059 |
| ethyl | CCc1cc2ccc(Br)cc2o1 | CCc1cc2ccc(Br)[c]c2o1 + [H] | 5.037 |
| isopropyl | CC(C)c1cc2ccc(Br)cc2o1 | CC(C)c1cc2ccc(Br)[c]c2o1 + [H] | 5.035 |
| trifluoromethyl | FC(F)(F)c1cc2ccc(Br)cc2o1 | FC(F)(F)c1cc2ccc(Br)[c]c2o1 + [H] | 5.064 |
| phenyl | Brc1ccc2cc(-c3ccccc3)oc2c1 | Brc1[c]c2oc(-c3ccccc3)cc2cc1 + [H] | 5.040 |
| acetoxy | CC(=O)Oc1cc2ccc(Br)cc2o1 | CC(=O)Oc1cc2ccc(Br)[c]c2o1 + [H] | 5.046 |
| dimethylamino | CN(C)c1cc2ccc(Br)cc2o1 | CN(C)c1cc2ccc(Br)[c]c2o1 + [H] | 5.030 |
| vinyl | C=Cc1cc2ccc(Br)cc2o1 | C=Cc1cc2ccc(Br)[c]c2o1 + [H] | 5.042 |
| tert-butyl | CC(C)(C)c1cc2ccc(Br)cc2o1 | CC(C)(C)c1cc2ccc(Br)[c]c2o1 + [H] | 5.035 |
| benzyl | Brc1ccc2cc(Cc3ccccc3)oc2c1 | Brc1[c]c2oc(Cc3ccccc3)cc2cc1 + [H] | 5.038 |
| methyl | Cc1cc2ccc(Br)cc2o1 | Cc1cc2ccc(Br)[c]c2o1 + [H] | 5.038 |
| fluoro | Fc1cc2ccc(Br)cc2o1 | Fc1cc2ccc(Br)[c]c2o1 + [H] | 5.056 |